# Electron affinities of radicals (calculated, gas phase, 298.15 K, ±0.018 eV)

| radical | anion | electron affinity (eV) |
| --- | --- | --- |
| [S]C1CSCS1 | [S-]C1CSCS1 | 2.592 |